Heats of reaction (computed, isolated molecules, 298.15 K, machine-learned potential, ±0.03 eV):

{"reaction": "NC(=O)c1ccsc1 + chlorine, ClCl = NC(=O)c1ccsc1Cl + hydrogen chloride, Cl", "type": "chlorination of the aromatic ring", "heat_of_reaction_ev": -1.090, "delta_g_ev": -1.071, "log10_k": 18.1}
{"reaction": "NC(=O)c1cscc1O + nitric acid, O[N+](=O)[O-] = NC(=O)c1csc([N+](=O)[O-])c1O + water, O", "type": "nitration of the aromatic ring with nitric acid", "heat_of_reaction_ev": -1.239, "delta_g_ev": -1.143, "log10_k": 19.3}
{"reaction": "NC(=O)c1cscc1O + chlorine, ClCl = NC(=O)c1c(O)csc1Cl + hydrogen chloride, Cl", "type": "chlorination of the aromatic ring", "heat_of_reaction_ev": -1.109, "delta_g_ev": -1.060, "log10_k": 17.9}
{"reaction": "NCc1ccsc1 + nitric acid, O[N+](=O)[O-] = NCc1cscc1[N+](=O)[O-] + water, O", "type": "nitration of the aromatic ring with nitric acid", "heat_of_reaction_ev": -1.267, "delta_g_ev": -1.178, "log10_k": 19.9}
{"reaction": "NCc1ccsc1 + chlorine, ClCl = NC(Cl)c1ccsc1 + hydrogen chloride, Cl", "type": "chlorination of a saturated carbon", "heat_of_reaction_ev": -1.515, "delta_g_ev": -1.472, "log10_k": 24.9}
{"reaction": "NCc1cscc1Br + chlorine, ClCl = NC(Cl)c1cscc1Br + hydrogen chloride, Cl", "type": "chlorination of a saturated carbon", "heat_of_reaction_ev": -1.402, "delta_g_ev": -1.369, "log10_k": 23.1}
{"reaction": "NCc1cscc1Br + hydrogen chloride, Cl = NCc1cscc1Cl + hydrogen bromide, Br", "type": "exchange of bromine for chlorine", "heat_of_reaction_ev": 0.067, "delta_g_ev": 0.066, "log10_k": -1.1}
{"reaction": "NCc1cscc1C=O + nitric acid, O[N+](=O)[O-] = NCc1c(C=O)csc1[N+](=O)[O-] + water, O", "type": "nitration of the aromatic ring with nitric acid", "heat_of_reaction_ev": -0.975, "delta_g_ev": -0.928, "log10_k": 15.7}
{"reaction": "NCc1cscc1C=O + methanol, CO = COC(O)c1cscc1CN", "type": "addition of methanol to the carbonyl group", "heat_of_reaction_ev": -0.402, "delta_g_ev": 0.177, "log10_k": -3.0}
{"reaction": "NCc1cscc1CN + chlorine, ClCl = NCc1csc(Cl)c1CN + hydrogen chloride, Cl", "type": "chlorination of the aromatic ring", "heat_of_reaction_ev": -1.142, "delta_g_ev": -1.127, "log10_k": 19.0}
{"reaction": "NCc1cscc1CN + chlorine, ClCl = NCc1cscc1C(N)Cl + hydrogen chloride, Cl", "type": "chlorination of a saturated carbon", "heat_of_reaction_ev": -1.473, "delta_g_ev": -1.443, "log10_k": 24.4}
{"reaction": "NCc1cscc1CO + nitric acid, O[N+](=O)[O-] = NCc1c(CO)csc1[N+](=O)[O-] + water, O", "type": "nitration of the aromatic ring with nitric acid", "heat_of_reaction_ev": -1.120, "delta_g_ev": -1.063, "log10_k": 18.0}
{"reaction": "NCc1cscc1CO + chlorine, ClCl = NCc1cscc1C(O)Cl + hydrogen chloride, Cl", "type": "chlorination of a saturated carbon", "heat_of_reaction_ev": -1.539, "delta_g_ev": -1.498, "log10_k": 25.3}
{"reaction": "NCc1cscc1F + methane, C = methylamine, CN + Cc1cscc1F", "type": "exchange of groups with methane", "heat_of_reaction_ev": 0.169, "delta_g_ev": 0.077, "log10_k": -1.3}
{"reaction": "NCc1cscc1F + chlorine, ClCl = NCc1c(F)csc1Cl + hydrogen chloride, Cl", "type": "chlorination of the aromatic ring", "heat_of_reaction_ev": -1.106, "delta_g_ev": -1.090, "log10_k": 18.4}